# Calculated bond dissociation enthalpy by substituent (gas phase, 298.15 K, ±2 kJ/mol)

substituent: molecule | product | bond dissociation enthalpy (kJ/mol)
aminomethyl: NCCC(=O)Nc1cccc(Br)c1 | NCCC(=O)Nc1cc[c]c(Br)c1 + [H] | 479.7
benzyl: O=C(CCc1ccccc1)Nc1cccc(Br)c1 | O=C(CCc1ccccc1)Nc1cc[c]c(Br)c1 + [H] | 479.7
acetamido: CC(=O)NCC(=O)Nc1cccc(Br)c1 | CC(=O)NCC(=O)Nc1cc[c]c(Br)c1 + [H] | 479.8
acetyl: CC(=O)CC(=O)Nc1cccc(Br)c1 | CC(=O)CC(=O)Nc1cc[c]c(Br)c1 + [H] | 479.9
formyl: O=CCC(=O)Nc1cccc(Br)c1 | O=CCC(=O)Nc1cc[c]c(Br)c1 + [H] | 479.9
carbamoyl: NC(=O)CC(=O)Nc1cccc(Br)c1 | NC(=O)CC(=O)Nc1cc[c]c(Br)c1 + [H] | 479.9
amino: NCC(=O)Nc1cccc(Br)c1 | NCC(=O)Nc1cc[c]c(Br)c1 + [H] | 479.9
methoxycarbonyl: COC(=O)CC(=O)Nc1cccc(Br)c1 | COC(=O)CC(=O)Nc1cc[c]c(Br)c1 + [H] | 480.0
methoxy: COCC(=O)Nc1cccc(Br)c1 | COCC(=O)Nc1cc[c]c(Br)c1 + [H] | 480.0
phenyl: O=C(Cc1ccccc1)Nc1cccc(Br)c1 | O=C(Cc1ccccc1)Nc1cc[c]c(Br)c1 + [H] | 480.0
dimethylamino: CN(C)CC(=O)Nc1cccc(Br)c1 | CN(C)CC(=O)Nc1cc[c]c(Br)c1 + [H] | 480.0
acetoxy: CC(=O)OCC(=O)Nc1cccc(Br)c1 | CC(=O)OCC(=O)Nc1cc[c]c(Br)c1 + [H] | 480.0
hydroxy: O=C(CO)Nc1cccc(Br)c1 | O=C(CO)Nc1cc[c]c(Br)c1 + [H] | 480.0
carboxy: O=C(O)CC(=O)Nc1cccc(Br)c1 | O=C(O)CC(=O)Nc1cc[c]c(Br)c1 + [H] | 480.1
cyclopropyl: O=C(CC1CC1)Nc1cccc(Br)c1 | O=C(CC1CC1)Nc1cc[c]c(Br)c1 + [H] | 480.1
vinyl: C=CCC(=O)Nc1cccc(Br)c1 | C=CCC(=O)Nc1cc[c]c(Br)c1 + [H] | 480.1
ethynyl: C#CCC(=O)Nc1cccc(Br)c1 | C#CCC(=O)Nc1cc[c]c(Br)c1 + [H] | 480.2
mercapto: O=C(CS)Nc1cccc(Br)c1 | O=C(CS)Nc1cc[c]c(Br)c1 + [H] | 480.2
methylthio: CSCC(=O)Nc1cccc(Br)c1 | CSCC(=O)Nc1cc[c]c(Br)c1 + [H] | 480.2
tert-butyl: CC(C)(C)CC(=O)Nc1cccc(Br)c1 | CC(C)(C)CC(=O)Nc1cc[c]c(Br)c1 + [H] | 480.2
H: CC(=O)Nc1cccc(Br)c1 | CC(=O)Nc1cc[c]c(Br)c1 + [H] | 480.3
ethyl: CCCC(=O)Nc1cccc(Br)c1 | CCCC(=O)Nc1cc[c]c(Br)c1 + [H] | 480.3
isopropyl: CC(C)CC(=O)Nc1cccc(Br)c1 | CC(C)CC(=O)Nc1cc[c]c(Br)c1 + [H] | 480.3
fluoro: O=C(CF)Nc1cccc(Br)c1 | O=C(CF)Nc1cc[c]c(Br)c1 + [H] | 480.3
chloro: O=C(CCl)Nc1cccc(Br)c1 | O=C(CCl)Nc1cc[c]c(Br)c1 + [H] | 480.4
methyl: CCC(=O)Nc1cccc(Br)c1 | CCC(=O)Nc1cc[c]c(Br)c1 + [H] | 480.4
bromo: O=C(CBr)Nc1cccc(Br)c1 | O=C(CBr)Nc1cc[c]c(Br)c1 + [H] | 480.4
methylsulfonyl: CS(=O)(=O)CC(=O)Nc1cccc(Br)c1 | CS(=O)(=O)CC(=O)Nc1cc[c]c(Br)c1 + [H] | 480.5
cyano: N#CCC(=O)Nc1cccc(Br)c1 | N#CCC(=O)Nc1cc[c]c(Br)c1 + [H] | 480.6
hydroxymethyl: O=C(CCO)Nc1cccc(Br)c1 | O=C(CCO)Nc1cc[c]c(Br)c1 + [H] | 480.6
trifluoromethyl: O=C(CC(F)(F)F)Nc1cccc(Br)c1 | O=C(CC(F)(F)F)Nc1cc[c]c(Br)c1 + [H] | 480.6
nitro: O=C(C[N+](=O)[O-])Nc1cccc(Br)c1 | O=C(C[N+](=O)[O-])Nc1cc[c]c(Br)c1 + [H] | 480.7

H: CC(=O)Nc1cccc(C#N)c1 | C[C]=O + N#Cc1cccc([NH])c1 | 352.6
tert-butyl: CC(C)(C)CC(=O)Nc1cccc(C#N)c1 | CC(C)(C)C[C]=O + N#Cc1cccc([NH])c1 | 352.7
methyl: CCC(=O)Nc1cccc(C#N)c1 | CC[C]=O + N#Cc1cccc([NH])c1 | 353.3
ethyl: CCCC(=O)Nc1cccc(C#N)c1 | CCC[C]=O + N#Cc1cccc([NH])c1 | 354.7
isopropyl: CC(C)CC(=O)Nc1cccc(C#N)c1 | CC(C)C[C]=O + N#Cc1cccc([NH])c1 | 355.2
bromo: N#Cc1cccc(NC(=O)CBr)c1 | N#Cc1cccc([NH])c1 + O=[C]CBr | 356.3
trifluoromethyl: N#Cc1cccc(NC(=O)CC(F)(F)F)c1 | N#Cc1cccc([NH])c1 + O=[C]CC(F)(F)F | 357.1
vinyl: C=CCC(=O)Nc1cccc(C#N)c1 | C=CC[C]=O + N#Cc1cccc([NH])c1 | 359.2
cyclopropyl: N#Cc1cccc(NC(=O)CC2CC2)c1 | N#Cc1cccc([NH])c1 + O=[C]CC1CC1 | 359.3
hydroxymethyl: N#Cc1cccc(NC(=O)CCO)c1 | N#Cc1cccc([NH])c1 + O=[C]CCO | 359.6
mercapto: N#Cc1cccc(NC(=O)CS)c1 | N#Cc1cccc([NH])c1 + O=[C]CS | 360.9
acetoxy: CC(=O)OCC(=O)Nc1cccc(C#N)c1 | CC(=O)OC[C]=O + N#Cc1cccc([NH])c1 | 361.3
chloro: N#Cc1cccc(NC(=O)CCl)c1 | N#Cc1cccc([NH])c1 + O=[C]CCl | 361.6
phenyl: N#Cc1cccc(NC(=O)Cc2ccccc2)c1 | N#Cc1cccc([NH])c1 + O=[C]Cc1ccccc1 | 363.6
amino: N#Cc1cccc(NC(=O)CN)c1 | N#Cc1cccc([NH])c1 + NC[C]=O | 363.7
hydroxy: N#Cc1cccc(NC(=O)CO)c1 | N#Cc1cccc([NH])c1 + O=[C]CO | 364.1
methylthio: CSCC(=O)Nc1cccc(C#N)c1 | CSC[C]=O + N#Cc1cccc([NH])c1 | 364.1
nitro: N#Cc1cccc(NC(=O)C[N+](=O)[O-])c1 | N#Cc1cccc([NH])c1 + O=[C]C[N+](=O)[O-] | 364.9
dimethylamino: CN(C)CC(=O)Nc1cccc(C#N)c1 | CN(C)C[C]=O + N#Cc1cccc([NH])c1 | 365.7
formyl: N#Cc1cccc(NC(=O)CC=O)c1 | N#Cc1cccc([NH])c1 + O=[C]CC=O | 366.8
cyano: N#CCC(=O)Nc1cccc(C#N)c1 | N#CC[C]=O + N#Cc1cccc([NH])c1 | 367.7
methoxy: COCC(=O)Nc1cccc(C#N)c1 | COC[C]=O + N#Cc1cccc([NH])c1 | 367.8
aminomethyl: N#Cc1cccc(NC(=O)CCN)c1 | N#Cc1cccc([NH])c1 + NCC[C]=O | 367.8
ethynyl: C#CCC(=O)Nc1cccc(C#N)c1 | C#CC[C]=O + N#Cc1cccc([NH])c1 | 367.9
acetyl: CC(=O)CC(=O)Nc1cccc(C#N)c1 | CC(=O)C[C]=O + N#Cc1cccc([NH])c1 | 368.1
fluoro: N#Cc1cccc(NC(=O)CF)c1 | N#Cc1cccc([NH])c1 + O=[C]CF | 368.4
carbamoyl: N#Cc1cccc(NC(=O)CC(N)=O)c1 | N#Cc1cccc([NH])c1 + NC(=O)C[C]=O | 369.8
carboxy: N#Cc1cccc(NC(=O)CC(=O)O)c1 | N#Cc1cccc([NH])c1 + O=[C]CC(=O)O | 370.5
methoxycarbonyl: COC(=O)CC(=O)Nc1cccc(C#N)c1 | COC(=O)C[C]=O + N#Cc1cccc([NH])c1 | 370.8
acetamido: CC(=O)NCC(=O)Nc1cccc(C#N)c1 | CC(=O)NC[C]=O + N#Cc1cccc([NH])c1 | 373.5
methylsulfonyl: CS(=O)(=O)CC(=O)Nc1cccc(C#N)c1 | CS(=O)(=O)C[C]=O + N#Cc1cccc([NH])c1 | 374.6

H: CC(=O)NCC(=O)OC(C)=O | CC(=O)N[CH]C(=O)OC(C)=O + [H] | 345.9
cyclopropyl: CC(=O)NCC(=O)OC(=O)CC1CC1 | CC(=O)N[CH]C(=O)OC(=O)CC1CC1 + [H] | 346.5
trifluoromethyl: CC(=O)NCC(=O)OC(=O)CC(F)(F)F | CC(=O)N[CH]C(=O)OC(=O)CC(F)(F)F + [H] | 348.3
4-pyridyl: CC(=O)NCC(=O)OC(=O)Cc1ccncc1 | CC(=O)N[CH]C(=O)OC(=O)Cc1ccncc1 + [H] | 352.4
oxiranyl: CC(=O)NCC(=O)OC(=O)CC1CO1 | CC(=O)N[CH]C(=O)OC(=O)CC1CO1 + [H] | 353.5
4-chlorophenyl: CC(=O)NCC(=O)OC(=O)Cc1ccc(Cl)cc1 | CC(=O)N[CH]C(=O)OC(=O)Cc1ccc(Cl)cc1 + [H] | 356.7